**Proton affinity by substituent (calculated, gas phase, 298.15 K, ±2 kJ/mol)**

substituent: molecule, product, proton affinity (kJ/mol)
methylsulfonyl: CC(=O)Oc1cc(S(C)(=O)=O)[nH]n1, CC(=O)Oc1cc(S(C)(=O)=O)[nH][nH+]1, 882.6
carboxy: CC(=O)Oc1cc(C(=O)O)[nH]n1, CC(=O)Oc1cc(C(=O)O)[nH][nH+]1, 893.9
fluoro: CC(=O)Oc1cc(F)[nH]n1, CC(=O)Oc1cc(F)[nH][nH+]1, 896.1
carbamoyl: CC(=O)Oc1cc(C(N)=O)[nH]n1, CC(=O)Oc1cc(C(N)=O)[nH][nH+]1, 904.7
methoxycarbonyl: COC(=O)c1cc(OC(C)=O)n[nH]1, COC(=O)c1cc(OC(C)=O)[nH+][nH]1, 906.0
methylsulfinyl: CC(=O)Oc1cc(S(C)=O)[nH]n1, CC(=O)Oc1cc(S(C)=O)[nH][nH+]1, 908.1
H: CC(=O)Oc1cc[nH]n1, CC(=O)Oc1cc[nH][nH+]1, 915.0
fluoromethyl: CC(=O)Oc1cc(CF)[nH]n1, CC(=O)Oc1cc(CF)[nH][nH+]1, 918.6
dihydroxyboryl: CC(=O)Oc1cc(B(O)O)[nH]n1, CC(=O)Oc1cc(B(O)O)[nH][nH+]1, 928.1
methoxy: COc1cc(OC(C)=O)n[nH]1, COc1cc(OC(C)=O)[nH+][nH]1, 928.1
vinyl: C=Cc1cc(OC(C)=O)n[nH]1, C=Cc1cc(OC(C)=O)[nH+][nH]1, 928.8
methylthio: CSc1cc(OC(C)=O)n[nH]1, CSc1cc(OC(C)=O)[nH+][nH]1, 929.2
tert-butyl: CC(=O)Oc1cc(C(C)(C)C)[nH]n1, CC(=O)Oc1cc(C(C)(C)C)[nH][nH+]1, 945.5
dimethylamino: CC(=O)Oc1cc(N(C)C)[nH]n1, CC(=O)Oc1cc(N(C)C)[nH][nH+]1, 971.0